## Proton affinities, calculated (gas phase, 298.15 K, machine-learned potential, ±2 kJ/mol)

### C#Cc1cc2ccc(N(C)C)cc2o1

| ion formed | atom | proton affinity (kJ/mol) |
| --- | --- | --- |
| C#Cc1cc2ccc([NH+](C)C)cc2o1 | N | 943.8 |

### C#Cc1cc2ccc(N)cc2o1

| ion formed | atom | proton affinity (kJ/mol) |
| --- | --- | --- |
| C#Cc1cc2ccc([NH3+])cc2o1 | N | 882.1 |

### C#Cc1cc2ccc(O)cc2o1

| ion formed | atom | proton affinity (kJ/mol) |
| --- | --- | --- |
| C#Cc1cc2ccc([OH2+])cc2o1 | O | 748.0 |

### C#Cc1cc2ccc(OC(C)=O)cc2o1

| ion formed | atom | proton affinity (kJ/mol) |
| --- | --- | --- |
| C#Cc1cc2ccc(OC(C)=[OH+])cc2o1 | O | 842.1 |
| C#Cc1cc2ccc([OH+]C(C)=O)cc2o1 | O | 763.5 |